# Computed proton affinities of CC(C)OC(=O)Cc1ccc(Cl)cc1 (gas phase, 298.15 K, machine-learned potential, ±0.03 eV)

ion formed,atom,proton affinity (eV)
CC(C)OC(=[OH+])Cc1ccc(Cl)cc1,O,8.946
CC(C)[OH+]C(=O)Cc1ccc(Cl)cc1,O,8.182